Computed tautomers (isolated molecules, 298.15 K, machine-learned potential, ±0.03 eV)

| tautomer A | tautomer B | ΔH (A to B) (eV) | ΔG (A to B) (eV) |
| --- | --- | --- | --- |
| CC(O)=NCC(=N)OCP(C)C | CC(=O)NCC(=N)OCP(C)C | -0.588 | -0.613 |
| C=C(O)NCC(=N)OCP(C)C | CC(=O)NCC(=N)OCP(C)C | -1.030 | -1.087 |
| C=C(O)NCOC(=N)CCc1ccccc1 | CC(=O)NCOC(=N)CCc1ccccc1 | -1.071 | -1.103 |
| CC(O)=NCOC(=N)CCc1ccccc1 | CC(=O)NCOC(=N)CCc1ccccc1 | -0.749 | -0.736 |